**Enthalpies of isomers (calculated, isolated molecules, 298.15 K, from a machine-learned potential, ±0.01 eV)**

C9H13ClO

isomer: enthalpy above the lowest of these (eV)
- O=C1[C@@H](CCl)CC[C@H]1C1CC1: 0.012
- O=C1[C@@H](CCl)CC[C@@H]1C1CC1: 0.000

C19H34N2O2Si

- C[Si](C)(CCCCn1cccc1)N1[C@@H](CCO)C[C@H]2CCOC[C@@H]21: 0.128
- C[Si](C)(CCCCn1cccc1)N1[C@@H](CCO)C[C@@H]2CCOC[C@@H]21: 0.103
- C[Si](C)(CCCCn1cccc1)N1[C@@H](CCO)C[C@@H]2CCOC[C@H]21: 0.029
- C[Si](C)(CCCCn1cccc1)N1[C@@H](CCO)C[C@H]2CCOC[C@H]21: 0.000

C7H5F3O3

- C=C/C=C(/C=O)C(=O)OC(F)(F)F: 0.021
- C=C/C=C(\C=O)C(=O)OC(F)(F)F: 0.000